Calculated interaction energies (isolated molecules, molecules kept rigid in the shapes that they have in contact, zero with the same shapes far apart, from a machine-learned potential, ±0.004 eV)

**C=NCF and Fc1ccccc1 (fluorobenzene), C···C**

distance (Å)  interaction energy (eV)
3.18          -0.057
3.38          -0.108
3.58          -0.120
3.78          -0.113
3.98          -0.099
4.28          -0.077
4.58          -0.058
5.08          -0.035
5.58          -0.021
6.58          -0.008
7.58          -0.004
9.58          -0.001

**CC(=S)OCO and O=c1cc[nH]c(=O)[nH]1 (uracil), H···O**

distance (Å)  interaction energy (eV)
1.38          -0.256
1.58          -0.561
1.78          -0.626
1.98          -0.591
2.18          -0.521
2.48          -0.408
2.78          -0.314
3.28          -0.204
3.78          -0.137
4.78          -0.068
5.78          -0.039
7.78          -0.017

**O=C/C=C/CF and OC=O, F···H**

distance (Å)  interaction energy (eV)
1.45          -0.042
1.65          -0.250
1.85          -0.292
2.05          -0.271
2.25          -0.231
2.55          -0.170
2.85          -0.122
3.35          -0.072
3.85          -0.043
4.85          -0.018
5.85          -0.009
7.85          -0.003

**CC(=O)NCN and N#Cc1ccccc1 (benzonitrile), N···N**

distance (Å)  interaction energy (eV)
2.76          -0.194
2.96          -0.362
3.16          -0.400
3.36          -0.378
3.56          -0.335
3.86          -0.263
4.16          -0.202
4.66          -0.128
5.16          -0.082
6.16          -0.036
7.16          -0.018
9.16          -0.005

**CO[SiH2][SiH3] and CNC (dimethylamine), Si···N**

distance (Å)  interaction energy (eV)
2.63          -0.146
2.83          -0.268
3.03          -0.297
3.23          -0.279
3.43          -0.242
3.73          -0.180
4.03          -0.126
4.53          -0.065
5.03          -0.031
6.03          -0.004
7.03          0.000
9.03          0.002

**C=NCC(C)C and N (ammonia), N···H**

distance (Å)  interaction energy (eV)
1.83          -0.062
2.03          -0.164
2.23          -0.186
2.43          -0.175
2.63          -0.151
2.93          -0.114
3.23          -0.083
3.73          -0.049
4.23          -0.030
5.23          -0.013
6.23          -0.006
8.23          -0.002